Relaxed molecules, computed positions (Å). Atoms in no particular order

Positions:
H1 -0.870 -1.217 1.220
H2 -1.225 2.258 0.003
C3 1.542 0.262 0.640
Cl4 -2.084 -2.437 -0.373
H5 0.874 1.348 -1.023
O6 2.155 0.781 1.526
H7 0.650 -2.397 -0.752
C8 -0.417 1.854 0.612
H9 -0.776 -0.236 -1.672
C10 -0.294 -0.411 -0.711
C11 -1.321 -0.954 0.266
C12 0.399 0.846 -0.173
H13 0.223 2.674 0.929
H14 1.421 -1.187 -1.801
C15 0.903 -1.347 -0.856
H16 -0.846 1.411 1.509
H17 -2.125 -0.244 0.434
O18 1.794 -1.003 0.220

Bonds of each atom but hydrogen, with their lengths:
C3: O6 1.196, C12 1.519, O18 1.357
Cl4: C11 1.786
O6: C3 1.196
C8: H2 1.089, C12 1.516, H13 1.087, H16 1.089
C10: H9 1.089, C11 1.518, C12 1.533, C15 1.526
C11: H1 1.088, Cl4 1.786, C10 1.518, H17 1.086
C12: C3 1.519, H5 1.096, C8 1.516, C10 1.533
C15: H7 1.085, C10 1.526, H14 1.089, O18 1.439
O18: C3 1.357, C15 1.439

Double bond: C3=O6

SMILES: C[C@H]1C(=O)OC[C@H]1CCl

Atoms in the order of the SMILES: C8, C12, C3, O6, O18, C15, C10, C11, Cl4

Positions:
C1 -2.011 2.065 -1.648
H2 1.743 -1.907 2.346
C3 3.312 -1.401 0.865
C4 -0.378 -1.592 -0.211
H5 -3.149 -1.344 1.386
H6 2.187 -2.581 -0.625
H7 -2.491 -2.842 0.665
O8 -0.603 -2.466 -1.012
H9 -3.006 -1.512 -0.386
C10 1.076 0.425 -0.198
H11 0.890 2.908 0.758
H12 4.251 -1.808 0.525
C13 0.018 1.401 -0.497
H14 -2.819 1.863 -2.335
H15 2.073 0.834 -0.078
O16 -1.268 -1.162 0.691
H17 -0.873 4.602 0.294
C18 -2.564 -1.762 0.576
C19 -0.903 3.623 -0.162
C20 2.346 -2.327 1.554
C21 0.075 2.669 0.088
H22 3.361 -0.385 1.225
C23 -1.028 1.122 -1.382
F24 -2.881 4.215 -1.279
C25 2.070 -1.838 0.153
C26 -1.933 3.297 -1.024
H27 -1.063 0.169 -1.891
C28 0.940 -0.903 -0.080
H29 2.626 -3.361 1.682

Bonds of each atom but hydrogen, with their lengths:
C1: H14 1.080, C23 1.388, C26 1.383
C3: H12 1.078, C20 1.505, H22 1.079, C25 1.497
C4: O8 1.207, O16 1.338, C28 1.493
O8: C4 1.207
C10: C13 1.470, H15 1.084, C28 1.340
C13: C10 1.470, C21 1.398, C23 1.398
O16: C4 1.338, C18 1.433
C18: H5 1.083, H7 1.086, H9 1.088, O16 1.433
C19: H17 1.080, C21 1.389, C26 1.382
C20: H2 1.080, C3 1.505, C25 1.509, H29 1.079
C21: H11 1.082, C13 1.398, C19 1.389
C23: C1 1.388, C13 1.398, H27 1.081
F24: C26 1.344
C25: C3 1.497, H6 1.082, C20 1.509, C28 1.485
C26: C1 1.383, C19 1.382, F24 1.344
C28: C4 1.493, C10 1.340, C25 1.485

Double bonds: C4=O8, C10=C28
Aromatic bonds: C1:C23, C1:C26, C13:C21, C13:C23, C19:C21, C19:C26

SMILES: COC(=O)/C(=C\c1ccc(F)cc1)C1CC1

Atoms in the order of the SMILES: C18, O16, C4, O8, C28, C10, C13, C21, C19, C26, F24, C1, C23, C25, C20, C3